## Deprotonation enthalpies, computed (gas phase, 298.15 K, machine-learned potential, ±0.02 eV)

### C#Cc1nc2ccc(OC)cc2[nH]1

| ion formed | atom | deprotonation enthalpy (eV) |
| --- | --- | --- |
| C#Cc1nc2ccc(OC)cc2[n-]1 | N | 14.571 |
| [C-]#Cc1nc2ccc(OC)cc2[nH]1 | C | 15.664 |

### C#Cc1nc2ccc(S(C)(=O)=O)cc2[nH]1

| ion formed | atom | deprotonation enthalpy (eV) |
| --- | --- | --- |
| C#Cc1nc2ccc(S(C)(=O)=O)cc2[n-]1 | N | 14.039 |
| [C-]#Cc1nc2ccc(S(C)(=O)=O)cc2[nH]1 | C | 15.255 |
| C#Cc1nc2ccc(S([CH2-])(=O)=O)cc2[nH]1 | C | 15.651 |

### C#Cc1nc2ccc(S)cc2[nH]1

| ion formed | atom | deprotonation enthalpy (eV) |
| --- | --- | --- |
| C#Cc1nc2ccc(S)cc2[n-]1 | N | 14.355 |
| C#Cc1nc2ccc([S-])cc2[nH]1 | S | 14.525 |
| [C-]#Cc1nc2ccc(S)cc2[nH]1 | C | 15.482 |

### C#Cc1nc2ccc(SC)cc2[nH]1

| ion formed | atom | deprotonation enthalpy (eV) |
| --- | --- | --- |
| C#Cc1nc2ccc(SC)cc2[n-]1 | N | 14.369 |
| [C-]#Cc1nc2ccc(SC)cc2[nH]1 | C | 15.491 |